Heats of reaction (computed, isolated molecules, 298.15 K, ±3 kJ/mol)

reaction: type | heat of reaction (kJ/mol) | Gibbs energy of reaction (kJ/mol)
- C#CC1CCN(C(C)=O)C1 + ClCl ⇌ C#CC1CCN(C(C)=O)C1Cl + Cl: chlorination of a saturated carbon | -138 | -135
- C#CC1CCN(C(C)C)C1 + ClCl ⇌ C#CC1CN(C(C)C)CC1Cl + Cl: chlorination of a saturated carbon | -122 | -119
- C#CC1CCN(C(N)=O)C1 + C ⇌ C#C + CC1CCN(C(N)=O)C1: exchange of groups with methane | 25 | 25
- C#CC1CCN(C)C1 + [H][H] ⇌ C=CC1CCN(C)C1: hydrogenation of the C#C bond to C=C | -169 | -132
- C#CC1CCN(C=C)C1 + [H][H] ⇌ C=CC1CCN(C=C)C1: hydrogenation of the C#C bond to C=C | -170 | -133
- C#CC1CCN(C=O)C1 + ClCl ⇌ C#CC1CC(Cl)N(C=O)C1 + Cl: chlorination of a saturated carbon | -136 | -134